Heats of reaction (computed, isolated molecules, 298.15 K, ±0.4 to 0.9 kcal/mol)

{"reaction": "CC(O)C(O)S = CC(=O)C(O)S + hydrogen, [H][H]", "heat_of_reaction_kcal_per_mol": 15.9, "gibbs_energy_of_reaction_kcal_per_mol": 6.4}
{"reaction": "CC(O)C(O)S + chlorine, ClCl = OC(S)C(O)CCl + hydrogen chloride, Cl", "heat_of_reaction_kcal_per_mol": -27.4, "gibbs_energy_of_reaction_kcal_per_mol": -26.9}
{"reaction": "CC(O)C(O)S + methane, C = ethane, CC + OCC(O)S", "heat_of_reaction_kcal_per_mol": 7.1, "gibbs_energy_of_reaction_kcal_per_mol": 6.0}
{"reaction": "CC(O)C(O)S = CC=C(O)S + water, O", "heat_of_reaction_kcal_per_mol": 10.0, "gibbs_energy_of_reaction_kcal_per_mol": -2.0}
{"reaction": "Oc1nc(Cc2ccccc2)c[nH]1 + nitric acid, O[N+](=O)[O-] = O=[N+]([O-])c1[nH]c(O)nc1Cc1ccccc1 + water, O", "heat_of_reaction_kcal_per_mol": -30.1, "gibbs_energy_of_reaction_kcal_per_mol": -28.0}
{"reaction": "Oc1nc(Cc2ccccc2)c[nH]1 + chlorine, ClCl = Oc1nc(C(Cl)c2ccccc2)c[nH]1 + hydrogen chloride, Cl", "heat_of_reaction_kcal_per_mol": -28.0, "gibbs_energy_of_reaction_kcal_per_mol": -27.3}
{"reaction": "Oc1nc(Cc2ccccc2)c[nH]1 + methane, C = Cc1c[nH]c(O)n1 + toluene, Cc1ccccc1", "heat_of_reaction_kcal_per_mol": 3.0, "gibbs_energy_of_reaction_kcal_per_mol": 0.0}
{"reaction": "Oc1nc(Cc2ccccc2)c[nH]1 + chlorine, ClCl = Oc1nc(Cc2cccc(Cl)c2)c[nH]1 + hydrogen chloride, Cl", "heat_of_reaction_kcal_per_mol": -29.1, "gibbs_energy_of_reaction_kcal_per_mol": -28.3}
{"reaction": "CC(=Cc1ccc(C)cc1)S(C)(=O)=O + 1,3-butadiene, C=CC=C = Cc1ccc(C2CC=CCC2(C)S(C)(=O)=O)cc1", "heat_of_reaction_kcal_per_mol": -39.0, "gibbs_energy_of_reaction_kcal_per_mol": -22.7}
{"reaction": "CC(=Cc1ccc(C)cc1)S(C)(=O)=O + chlorine, ClCl = CC(=Cc1ccc(C)cc1Cl)S(C)(=O)=O + hydrogen chloride, Cl", "heat_of_reaction_kcal_per_mol": -28.7, "gibbs_energy_of_reaction_kcal_per_mol": -28.1}
{"reaction": "CC(=Cc1ccc(C)cc1)S(C)(=O)=O + hydrogen bromide, Br = Cc1ccc(CC(C)(Br)S(C)(=O)=O)cc1", "heat_of_reaction_kcal_per_mol": -13.9, "gibbs_energy_of_reaction_kcal_per_mol": -1.9}
{"reaction": "CC(=Cc1ccc(C)cc1)S(C)(=O)=O + nitric acid, O[N+](=O)[O-] = CC(=Cc1ccc(C)cc1[N+](=O)[O-])S(C)(=O)=O + water, O", "heat_of_reaction_kcal_per_mol": -27.5, "gibbs_energy_of_reaction_kcal_per_mol": -26.1}
{"reaction": "CC1(S(=O)(=O)c2ccc(F)s2)CS1 + hydrogen peroxide, OO = CC1(S(=O)(=O)c2ccc(F)s2)CS1=O + water, O", "heat_of_reaction_kcal_per_mol": -49.7, "gibbs_energy_of_reaction_kcal_per_mol": -48.6}
{"reaction": "CC1(S(=O)(=O)c2ccc(F)s2)CS1 + nitric acid, O[N+](=O)[O-] = CC1(S(=O)(=O)c2cc([N+](=O)[O-])c(F)s2)CS1 + water, O", "heat_of_reaction_kcal_per_mol": -22.2, "gibbs_energy_of_reaction_kcal_per_mol": -20.6}
{"reaction": "CC1(S(=O)(=O)c2ccc(F)s2)CS1 + chlorine, ClCl = O=S(=O)(c1ccc(F)s1)C1(CCl)CS1 + hydrogen chloride, Cl", "heat_of_reaction_kcal_per_mol": -25.1, "gibbs_energy_of_reaction_kcal_per_mol": -24.1}
{"reaction": "CC1(S(=O)(=O)c2ccc(F)s2)CS1 + chlorine, ClCl = CC1(S(=O)(=O)c2ccc(F)s2)SC1Cl + hydrogen chloride, Cl", "heat_of_reaction_kcal_per_mol": -25.8, "gibbs_energy_of_reaction_kcal_per_mol": -25.1}